**Isomers of C9H13F2NS (calculated, gas phase, 298.15 K, ±1 kJ/mol)**

{"isomer": "C#C[C@@]1(C(F)F)C[C@H](SCCN)C1", "relative_enthalpy_kj_per_mol": 0.5}
{"isomer": "C#C[C@@]1(C(F)F)C[C@@H](SCCN)C1", "relative_enthalpy_kj_per_mol": 0.0}